**Tautomers, calculated (gas phase, 298.15 K, ±0.03 eV)**

tautomer A,tautomer B,ΔH (A to B) (eV),ΔG (A to B) (eV),B at equilibrium (%)
NC1COCC1S(=O)(=O)N=c1nn[nH]o1,NC1COCC1S(=O)(=O)Nc1nnno1,-1.164,-1.132,>99
NC1COCC1S(=O)(=O)N=c1[nH]nno1,NC1COCC1S(=O)(=O)Nc1nnno1,-0.043,-0.031,77